# Computed enthalpies of isomers (gas phase, 298.15 K, ±0.9 kJ/mol)

## C12H11NO4

isomer,ΔH relative to the lowest isomer listed (kJ/mol)
C=CC(=O)/C=C\[C@H](O)c1ccc([N+](=O)[O-])cc1,0.0
C=CC(=O)/C=C/[C@H](O)c1ccc([N+](=O)[O-])cc1,3.7

## C6H10S2

isomer,ΔH relative to the lowest isomer listed (kJ/mol)
C=CCS/C=C\SC,0.0
C=CCS/C=C/SC,2.0

## C8H9NO3

isomer,ΔH relative to the lowest isomer listed (kJ/mol)
COC(=O)C/N=C/c1ccco1,0.0
COC(=O)C/N=C\c1ccco1,8.4